Computed bond strengths (isolated molecules, 298.15 K, ±0.6 kcal/mol):

**COC(=O)c1cccc(N)c1**

| bond | radicals formed | bond dissociation enthalpy (kcal/mol) |
| --- | --- | --- |
| C-H | COC(=O)c1[c]ccc(N)c1 + hydrogen atom, [H] | 114.6 |
| C-H | COC(=O)c1[c]c(N)ccc1 + hydrogen atom, [H] | 114.4 |
| C-H | COC(=O)c1cc[c]c(N)c1 + hydrogen atom, [H] | 113.3 |
| C-H | COC(=O)c1c[c]cc(N)c1 + hydrogen atom, [H] | 112.7 |
| C-C | CO[C]=O + Nc1c[c]ccc1 | 107.8 |
| C-N | COC(=O)c1c[c]ccc1 + amino radical, [NH2] | 104.6 |
| C-O | methoxy radical, C[O] + Nc1cccc([C]=O)c1 | 100.3 |
| C-H | [CH2]OC(=O)c1cccc(N)c1 + hydrogen atom, [H] | 99.0 |
| N-H | COC(=O)c1cccc([NH])c1 + hydrogen atom, [H] | 91.8 |
| C-O | methyl radical, [CH3] + Nc1cccc(C([O])=O)c1 | 87.2 |

**COC(=O)c1cccc(NC(C)=O)c1**

| bond | radicals formed | bond dissociation enthalpy (kcal/mol) |
| --- | --- | --- |
| C-H | COC(=O)c1[c]ccc(NC(C)=O)c1 + hydrogen atom, [H] | 114.5 |
| C-H | COC(=O)c1[c]c(NC(C)=O)ccc1 + hydrogen atom, [H] | 114.3 |
| C-H | COC(=O)c1cc[c]c(NC(C)=O)c1 + hydrogen atom, [H] | 113.4 |
| C-H | COC(=O)c1c[c]cc(NC(C)=O)c1 + hydrogen atom, [H] | 112.9 |
| C-N | COC(=O)c1c[c]ccc1 + CC([NH])=O | 110.2 |
| C-C | CO[C]=O + CC(=O)Nc1c[c]ccc1 | 108.1 |
| C-O | methoxy radical, C[O] + CC(=O)Nc1cccc([C]=O)c1 | 100.8 |
| C-H | [CH2]OC(=O)c1cccc(NC(C)=O)c1 + hydrogen atom, [H] | 99.2 |
| C-H | [CH2]C(=O)Nc1cccc(C(=O)OC)c1 + hydrogen atom, [H] | 98.3 |
| N-H | COC(=O)c1cccc([N]C(C)=O)c1 + hydrogen atom, [H] | 97.5 |
| C-C | COC(=O)c1cccc(N[C]=O)c1 + methyl radical, [CH3] | 88.2 |
| C-O | methyl radical, [CH3] + CC(=O)Nc1cccc(C([O])=O)c1 | 87.8 |
| C-N | COC(=O)c1cccc([NH])c1 + acetyl radical, C[C]=O | 83.9 |

**COCc1cccc(C=O)c1**

| bond | radicals formed | bond dissociation enthalpy (kcal/mol) |
| --- | --- | --- |
| C-H | COCc1[c]c(C=O)ccc1 + hydrogen atom, [H] | 113.6 |
| C-H | COCc1cc[c]c(C=O)c1 + hydrogen atom, [H] | 113.6 |
| C-H | COCc1c[c]cc(C=O)c1 + hydrogen atom, [H] | 112.9 |
| C-H | COCc1[c]ccc(C=O)c1 + hydrogen atom, [H] | 112.8 |
| C-C | [CH2]OC + O=Cc1c[c]ccc1 | 99.3 |
| C-C | COCc1c[c]ccc1 + formyl radical, [CH]=O | 99.1 |
| C-H | [CH2]OCc1cccc(C=O)c1 + hydrogen atom, [H] | 96.7 |
| C-H | COCc1cccc([C]=O)c1 + hydrogen atom, [H] | 91.0 |
| C-O | methyl radical, [CH3] + [O]Cc1cccc(C=O)c1 | 83.9 |
| C-H | CO[CH]c1cccc(C=O)c1 + hydrogen atom, [H] | 83.0 |
| C-O | methoxy radical, C[O] + [CH2]c1cccc(C=O)c1 | 73.0 |

**COCc1cccc(OC(F)(F)F)c1**

| bond | radicals formed | bond dissociation enthalpy (kcal/mol) |
| --- | --- | --- |
| C-F | COCc1cccc(O[C](F)F)c1 + fluorine atom, [F] | 126.9 |
| C-H | COCc1cc[c]c(OC(F)(F)F)c1 + hydrogen atom, [H] | 114.3 |
| C-H | COCc1[c]c(OC(F)(F)F)ccc1 + hydrogen atom, [H] | 114.1 |
| C-H | COCc1[c]ccc(OC(F)(F)F)c1 + hydrogen atom, [H] | 113.8 |
| C-H | COCc1c[c]cc(OC(F)(F)F)c1 + hydrogen atom, [H] | 113.1 |
| C-O | COCc1c[c]ccc1 + [O]C(F)(F)F | 110.3 |
| C-C | [CH2]OC + FC(F)(F)Oc1c[c]ccc1 | 99.5 |
| C-H | [CH2]OCc1cccc(OC(F)(F)F)c1 + hydrogen atom, [H] | 96.8 |
| C-O | methyl radical, [CH3] + [O]Cc1cccc(OC(F)(F)F)c1 | 84.0 |
| C-H | CO[CH]c1cccc(OC(F)(F)F)c1 + hydrogen atom, [H] | 82.9 |
| C-O | COCc1cccc([O])c1 + F[C](F)F | 81.4 |
| C-O | methoxy radical, C[O] + [CH2]c1cccc(OC(F)(F)F)c1 | 73.0 |